Reaction thermochemistry, computed (isolated molecules, 298.15 K, ±3 kJ/mol)

reaction	type	heat of reaction (kJ/mol)
CC(CCCN)C(=O)O + ClCl -> CC(C(=O)O)C(Cl)CCN + Cl	chlorination of a saturated carbon	-126
CC(CCCN)C(C)(C)C + ClCl -> CC(CCCN)C(C)(C)CCl + Cl	chlorination of a saturated carbon	-123
CC(CCCN)C(F)(F)F + ClCl -> CC(Cl)(CCCN)C(F)(F)F + Cl	chlorination of a saturated carbon	-117
CC(CCCN)C(N)=O + ClCl -> CC(C(N)=O)C(Cl)CCN + Cl	chlorination of a saturated carbon	-128
CC(CCCN)C1CC1 + [H][H] -> CCCC(C)CCCN	opening of the three-membered ring with hydrogen	-145
CC(CCCN)N(C)C + ClCl -> CC(C(Cl)CCN)N(C)C + Cl	chlorination of a saturated carbon	-127
CC(CCCN)ON=O + C -> CC + NCCCCON=O	exchange of groups with methane	29
CC(CCCN)[N+](=O)[O-] + 3 [H][H] -> CC(N)CCCN + 2 O	reduction of the nitro group with hydrogen	-422
CC(CCCO)C(=O)OO -> CC(CCC=O)C(=O)OO + [H][H]	loss of hydrogen from the alcohol	67
CC(CCCO)C(F)(F)F -> CC(CCC=O)C(F)(F)F + [H][H]	loss of hydrogen from the alcohol	69
CC(CCCO)C1CC1 + C -> CCCC(C)C1CC1 + CO	exchange of groups with methane	23
CC(CCCO)Cc1ccccc1 + ClCl -> CC(Cl)(CCCO)Cc1ccccc1 + Cl	chlorination of a saturated carbon	-139